## Conformers (calculated, gas phase, atoms numbered as in the SMILES, hydrogens last, ±0.1 kcal/mol)

### COc1c[nH]c(O)n1

conformer	shape	energy above the lowest (kcal/mol)
1	C1-O2-C3-C4 179°; N5-C6-O7-H14 -180°	0.00
2	C1-O2-C3-C4 0°; N5-C6-O7-H14 179°	0.10
3	C1-O2-C3-C4 179°; N5-C6-O7-H14 1°	5.90

14
COc1c[nH]c(O)n1 conformer 1, 0.00 kcal/mol
C -1.6035 -1.8416 -0.2931
O -1.2196 -1.0410 0.8171
C -0.2813 -0.1132 0.5523
C 0.2349 0.7753 1.4480
N 1.1609 1.5106 0.7004
C 1.1257 1.0203 -0.5458
O 1.9169 1.5385 -1.4973
N 0.2758 0.0389 -0.6978
H -2.0191 -1.2276 -1.0902
H -0.7535 -2.3983 -0.6839
H -2.3566 -2.5238 0.0863
H 0.0499 0.9517 2.4886
H 1.7399 2.2643 1.0174
H 1.7296 1.0459 -2.3017

14
COc1c[nH]c(O)n1 conformer 2, 0.10 kcal/mol
C 1.4949 -0.3603 1.9757
O 0.1041 -0.3096 1.7261
C -0.1982 -0.0771 0.4377
C 0.6203 0.1072 -0.6413
N -0.2666 0.3042 -1.7070
C -1.5034 0.2243 -1.1911
O -2.5708 0.3759 -1.9872
N -1.5255 -0.0035 0.0924
H 1.9631 -1.1585 1.3952
H 1.9675 0.5919 1.7248
H 1.6134 -0.5606 3.0346
H 1.6845 0.1200 -0.7682
H -0.0395 0.4713 -2.6680
H -3.3437 0.2746 -1.4237

14
COc1c[nH]c(O)n1 conformer 3, 5.90 kcal/mol
C -0.3083 0.0311 2.5367
O -0.0557 1.0152 1.5404
C 0.0357 0.5422 0.2848
C 0.2486 1.2927 -0.8327
N 0.2693 0.3509 -1.8680
C 0.0655 -0.8566 -1.3002
O 0.0115 -2.0130 -1.9862
N -0.0779 -0.7959 -0.0065
H -1.2424 -0.4911 2.3392
H 0.4990 -0.6976 2.5770
H -0.3717 0.5759 3.4725
H 0.3868 2.3429 -0.9946
H 0.3800 0.5514 -2.8436
H 0.1597 -1.8481 -2.9190

### O=C(C[SiH3])C[C@@H](O)c1ccc(C(F)(F)F)cc1

conformer	shape	energy above the lowest (kcal/mol)
1	O1-C2-C3-Si4 -89°; O1-C2-C5-C6 41°; C2-C5-C6-O7 -61°; C5-C6-O7-H26 41°; C5-C6-C8-C9 82°; hydrogen bond O7-H···O1 1.91 Å	0.00
2	O1-C2-C3-Si4 87°; O1-C2-C5-C6 -11°; C2-C5-C6-O7 62°; C5-C6-O7-H26 -61°; C5-C6-C8-C9 76°; hydrogen bond O7-H···O1 2.03 Å	0.02
3	O1-C2-C3-Si4 -93°; O1-C2-C5-C6 37°; C2-C5-C6-O7 -62°; C5-C6-O7-H26 44°; C5-C6-C8-C9 78°; hydrogen bond O7-H···O1 1.93 Å	0.12
4	O1-C2-C3-Si4 -86°; O1-C2-C5-C6 0°; C2-C5-C6-O7 60°; C5-C6-O7-H26 -64°; C5-C6-C8-C9 81°; hydrogen bond O7-H···O1 2.08 Å	0.25
5	O1-C2-C3-Si4 89°; O1-C2-C5-C6 -37°; C2-C5-C6-O7 170°; C5-C6-O7-H26 -178°; C5-C6-C8-C9 93°	1.04

### OCCn1nnnc1[C@@H](O)CC[C@@]1(NO)CS1

conformer	shape	energy above the lowest (kcal/mol)
1	H18-O1-C2-C3 -62°; O1-C2-C3-N4 63°; C2-C3-N4-N5 66°; N7-C8-C9-O10 132°; C8-C9-O10-H24 -178°; hydrogen bond O15-H···O1 2.14 Å	0.00
2	H18-O1-C2-C3 62°; O1-C2-C3-N4 -73°; C2-C3-N4-N5 38°; N7-C8-C9-O10 -19°; C8-C9-O10-H24 18°; hydrogen bond O1-H···N5 2.14 Å; hydrogen bond O10-H···N7 2.16 Å; hydrogen bond O15-H···O10 2.19 Å	3.48
3	H18-O1-C2-C3 -50°; O1-C2-C3-N4 -47°; C2-C3-N4-N5 106°; N7-C8-C9-O10 159°; C8-C9-O10-H24 155°	4.39
4	H18-O1-C2-C3 -179°; O1-C2-C3-N4 -179°; C2-C3-N4-N5 70°; N7-C8-C9-O10 131°; C8-C9-O10-H24 -177°	4.91
5	H18-O1-C2-C3 -64°; O1-C2-C3-N4 72°; C2-C3-N4-N5 -30°; N7-C8-C9-O10 123°; C8-C9-O10-H24 -68°; hydrogen bond O1-H···N5 2.14 Å	5.50